Bond lengths and angles, calculated (isolated molecules, atoms numbered as in the SMILES, hydrogens last)

**CO[C@]12CCN[C@H]1[C@H](C(F)(F)F)CC[C@H](SC)S2**

bond	length (Å)
C1-O2	1.419
O2-C3	1.412
C3-C4	1.539
C4-C5	1.524
C5-N6	1.459
N6-C7	1.464
C7-C8	1.529
C8-C9	1.521
C9-F10	1.340
C9-F11	1.344
C9-F12	1.335
C8-C13	1.535
C13-C14	1.523
C14-C15	1.524
C15-S16	1.815
S16-C17	1.798
C15-S18	1.828
C7-C3	1.583
S18-C3	1.825

angle	value (degrees)
C1-O2-C3	117.3
O2-C3-C4	111.0
O2-C3-C7	105.0
O2-C3-S18	115.1
C4-C3-C7	103.5
C4-C3-S18	105.7
C7-C3-S18	116.1
C3-C4-C5	102.1
C4-C5-N6	104.6
C5-N6-C7	105.4
N6-C7-C8	112.9
N6-C7-C3	106.5
C8-C7-C3	115.6
C7-C8-C9	112.3

**CO[C@]12CCN[C@H]1[C@@H](C(F)(F)F)CC[C@H](SC)S2**

bond	length (Å)
C1-O2	1.420
O2-C3	1.408
C3-C4	1.536
C4-C5	1.522
C5-N6	1.463
N6-C7	1.462
C7-C8	1.539
C8-C9	1.515
C9-F10	1.342
C9-F11	1.337
C9-F12	1.346
C8-C13	1.534
C13-C14	1.526
C14-C15	1.521
C15-S16	1.815
S16-C17	1.803
C15-S18	1.817
C7-C3	1.560
S18-C3	1.836

angle	value (degrees)
C1-O2-C3	116.6
O2-C3-C4	106.6
O2-C3-C7	111.9
O2-C3-S18	106.4
C4-C3-C7	104.0
C4-C3-S18	112.0
C7-C3-S18	115.5
C3-C4-C5	104.2
C4-C5-N6	101.3
C5-N6-C7	104.3
N6-C7-C8	113.6
N6-C7-C3	103.2
C8-C7-C3	117.9
C7-C8-C9	108.9

**CO[C@]12CCN[C@H]1[C@@H](C(F)(F)F)CC[C@@H](SC)S2**

bond	length (Å)
C1-O2	1.418
O2-C3	1.404
C3-C4	1.532
C4-C5	1.531
C5-N6	1.474
N6-C7	1.456
C7-C8	1.535
C8-C9	1.513
C9-F10	1.343
C9-F11	1.341
C9-F12	1.339
C8-C13	1.534
C13-C14	1.524
C14-C15	1.528
C15-S16	1.804
S16-C17	1.798
C15-S18	1.817
C7-C3	1.536
S18-C3	1.837

angle	value (degrees)
C1-O2-C3	115.2
O2-C3-C4	115.5
O2-C3-C7	106.8
O2-C3-S18	112.1
C4-C3-C7	100.7
C4-C3-S18	106.1
C7-C3-S18	115.5
C3-C4-C5	103.6
C4-C5-N6	105.5
C5-N6-C7	108.9
N6-C7-C8	113.5
N6-C7-C3	103.3
C8-C7-C3	116.2
C7-C8-C9	109.7